Relaxed molecules, computed positions (Å). Atoms in the order of the SMILES, hydrogens last

C[S@](=O)/C=N/Cc1ccc(C(F)(F)F)cc1

26
C[S@](=O)/C=N/Cc1ccc(C(F)(F)F)cc1
C 1.864 1.577 -2.882
S 1.417 0.327 -4.093
O 0.453 0.925 -5.044
C 0.415 -0.658 -2.959
N 0.851 -1.030 -1.837
C -0.040 -1.837 -1.007
C -0.313 -1.110 0.283
C -1.538 -0.489 0.497
C -1.781 0.212 1.675
C -0.789 0.289 2.640
C -1.011 1.071 3.900
F -2.304 1.319 4.120
F -0.539 0.425 4.974
F -0.385 2.257 3.860
C 0.445 -0.326 2.437
C 0.677 -1.023 1.262
H 2.359 1.079 -2.051
H 2.534 2.272 -3.379
H 0.956 2.079 -2.559
H -0.564 -0.899 -3.390
H 0.475 -2.776 -0.801
H -0.980 -2.061 -1.521
H -2.310 -0.549 -0.258
H -2.736 0.689 1.839
H 1.212 -0.263 3.196
H 1.634 -1.500 1.097

Double bonds: S2=O3, C4=N5
Aromatic bonds: C7:C8, C7:C16, C8:C9, C9:C10, C10:C15, C15:C16

C=C/C=C/C=C\CC(C)=O

22
C=C/C=C/C=C\CC(C)=O
C -0.948 -1.128 -4.160
C -1.005 -0.627 -2.919
C 0.162 -0.219 -2.168
C 0.109 0.288 -0.920
C 1.287 0.693 -0.182
C 1.315 1.187 1.068
C 0.133 1.394 1.970
C 0.140 0.320 3.049
C -0.424 -1.020 2.659
O 0.594 0.540 4.149
H -1.840 -1.423 -4.692
H 0.000 -1.254 -4.666
H -1.966 -0.511 -2.433
H 1.127 -0.334 -2.652
H -0.862 0.394 -0.449
H 2.232 0.583 -0.703
H 2.277 1.434 1.501
H 0.204 2.359 2.467
H -0.801 1.346 1.412
H -1.510 -0.935 2.583
H -0.051 -1.322 1.680
H -0.173 -1.764 3.408

Double bonds: C1=C2, C3=C4, C5=C6, C8=O10

C#CC[C@H](C=C)N/C=C\SC

24
C#CC[C@H](C=C)N/C=C\SC
C 2.606 -1.074 -1.420
C 2.441 -0.125 -0.696
C 2.168 1.008 0.186
C 0.899 0.780 1.025
C 1.122 -0.302 2.051
C 0.425 -1.434 2.126
N -0.216 0.544 0.134
C -1.498 0.690 0.604
C -2.583 0.075 0.097
S -2.444 -1.101 -1.202
C -2.137 -0.013 -2.617
H 2.768 -1.909 -2.055
H 2.032 1.907 -0.415
H 3.018 1.171 0.848
H 0.699 1.717 1.552
H 1.924 -0.116 2.758
H -0.383 -1.650 1.440
H 0.650 -2.170 2.882
H -0.097 -0.260 -0.474
H -1.611 1.400 1.414
H -3.563 0.301 0.487
H -1.253 0.598 -2.448
H -2.999 0.623 -2.797
H -1.973 -0.656 -3.481

Double bonds: C5=C6, C8=C9
Triple bond: C1#C2